**Computed bond dissociation enthalpy by substituent (gas phase, 298.15 K, ±0.5 kcal/mol)**

substituent: molecule, product, bond dissociation enthalpy (kcal/mol)
H: COC(=O)COC(C)=O, COC(=O)C[O] + C[C]=O, 101.8
carboxy: COC(=O)COC(=O)CC(=O)O, COC(=O)C[O] + O=[C]CC(=O)O, 101.8
carbamoyl: COC(=O)COC(=O)CC(N)=O, COC(=O)C[O] + NC(=O)C[C]=O, 104.1
phenyl: COC(=O)COC(=O)Cc1ccccc1, COC(=O)C[O] + O=[C]Cc1ccccc1, 102.1
chloro: COC(=O)COC(=O)CCl, COC(=O)C[O] + O=[C]CCl, 100.2
phosphonooxy: COC(=O)COC(=O)COP(=O)(O)O, COC(=O)C[O] + O=[C]COP(=O)(O)O, 105.5
methoxycarbonyl: COC(=O)COC(=O)CC(=O)OC, COC(=O)C[O] + COC(=O)C[C]=O, 102.0
mercapto: COC(=O)COC(=O)CS, COC(=O)C[O] + O=[C]CS, 101.1
hydroxymethyl: COC(=O)COC(=O)CCO, COC(=O)C[O] + O=[C]CCO, 103.7
ethynyl: C#CCC(=O)OCC(=O)OC, C#CC[C]=O + COC(=O)C[O], 101.7
ethyl: CCCC(=O)OCC(=O)OC, CCC[C]=O + COC(=O)C[O], 102.1
cyano: COC(=O)COC(=O)CC#N, COC(=O)C[O] + N#CC[C]=O, 102.8